Vibrations (computed, isolated molecules, harmonic)

CN(/C=C\CCl)CCC(=O)O, C7H12ClNO2:

Vibrational wavenumbers, cm⁻¹: 17, 35, 40, 70, 82, 142, 193, 251, 259, 322, 335, 386, 447, 494, 503, 543, 630, 655, 666, 696, 762, 812, 827, 920, 961, 967, 995, 1025, 1073, 1107, 1150, 1166, 1193, 1223, 1253, 1277, 1292, 1315, 1331, 1400, 1422, 1441, 1458, 1472, 1476, 1494, 1505, 1516, 1537, 1692, 1816, 2993, 3050, 3058, 3084, 3112, 3119, 3126, 3137, 3173, 3183, 3198, 3764
Zero-point energy: 500 kJ/mol
Entropy at 298.15 K (vibrations below 60 cm^-1 counted as 60): 468.2 J/(mol K)
Rotational constants (GHz): 1.825, 0.426, 0.397

CC(C)[C@@]1(N(C)C2CCC2)CCC[C@@H](C)[C@@H]1N, C15H30N2:

Vibrational wavenumbers, cm⁻¹: 39, 71, 85, 94, 121, 153, 183, 200, 214, 220, 224, 242, 245, 249, 274, 289, 327, 343, 357, 360, 364, 393, 409, 424, 429, 465, 474, 506, 556, 567, 593, 640, 722, 774, 792, 825, 831, 862, 868, 897, 906, 918, 929, 932, 941, 962, 971, 977, 982, 1001, 1025, 1037, 1052, 1062, 1090, 1091, 1117, 1122, 1135, 1150, 1156, 1164, 1192, 1194, 1210, 1211, 1225, 1249, 1251, 1260, 1264, 1270, 1277, 1300, 1303, 1315, 1324, 1340, 1362, 1366, 1381, 1384, 1395, 1401, 1407, 1414, 1419, 1425, 1427, 1467, 1483, 1487, 1489, 1491, 1497, 1499, 1500, 1504, 1510, 1512, 1516, 1520, 1527, 1534, 1657, 2992, 3004, 3011, 3025, 3031, 3034, 3035, 3040, 3041, 3050, 3058, 3060, 3063, 3071, 3089, 3094, 3095, 3097, 3103, 3106, 3109, 3115, 3119, 3132, 3134, 3144, 3155, 3161, 3500, 3592
Zero-point energy: 1151 kJ/mol
Entropy at 298.15 K (vibrations below 60 cm^-1 counted as 60): 557.3 J/(mol K)
Rotational constants (GHz): 0.597, 0.389, 0.340

CC(C)[C@@]1(N(C)C2CCC2)CCC[C@H](C)[C@H]1N, C15H30N2:

Vibrational wavenumbers, cm⁻¹: 33, 68, 93, 111, 139, 153, 180, 206, 218, 234, 236, 244, 250, 262, 270, 296, 314, 322, 329, 344, 370, 385, 421, 435, 448, 490, 513, 526, 548, 595, 626, 650, 704, 762, 789, 792, 853, 880, 883, 906, 907, 923, 932, 933, 936, 957, 972, 980, 990, 1014, 1025, 1034, 1055, 1063, 1065, 1089, 1103, 1123, 1131, 1143, 1152, 1166, 1180, 1192, 1209, 1214, 1215, 1225, 1245, 1252, 1261, 1266, 1272, 1291, 1300, 1303, 1327, 1350, 1361, 1363, 1375, 1379, 1386, 1394, 1397, 1407, 1412, 1426, 1436, 1467, 1480, 1487, 1491, 1495, 1496, 1502, 1507, 1509, 1514, 1518, 1522, 1523, 1534, 1538, 1661, 2984, 2990, 3014, 3030, 3030, 3036, 3040, 3044, 3055, 3059, 3062, 3066, 3071, 3072, 3085, 3091, 3094, 3095, 3104, 3110, 3115, 3120, 3128, 3132, 3142, 3143, 3144, 3150, 3495, 3575
Zero-point energy: 1152 kJ/mol
Entropy at 298.15 K (vibrations below 60 cm^-1 counted as 60): 552.2 J/(mol K)
Rotational constants (GHz): 0.607, 0.422, 0.337

C[S@@](=O)/C=C/[C@@H]1C[C@@H]1O, C6H10O2S:

Vibrational wavenumbers, cm⁻¹: 44, 80, 107, 131, 223, 240, 279, 307, 332, 344, 382, 444, 523, 584, 692, 746, 781, 806, 850, 891, 950, 974, 1002, 1008, 1014, 1060, 1118, 1129, 1160, 1176, 1228, 1243, 1305, 1307, 1328, 1390, 1426, 1454, 1472, 1494, 1676, 3042, 3140, 3150, 3153, 3158, 3160, 3170, 3172, 3251, 3829
Zero-point energy: 400 kJ/mol
Entropy at 298.15 K (vibrations below 60 cm^-1 counted as 60): 417.8 J/(mol K)
Rotational constants (GHz): 3.238, 0.621, 0.570

C[S@@](=O)/C=C/[C@H]1C[C@@H]1O, C6H10O2S:

Vibrational wavenumbers, cm⁻¹: 49, 76, 103, 136, 226, 237, 268, 304, 333, 354, 385, 427, 476, 536, 692, 746, 778, 834, 887, 916, 945, 955, 975, 994, 1056, 1086, 1110, 1115, 1156, 1194, 1220, 1236, 1301, 1312, 1328, 1351, 1440, 1454, 1471, 1504, 1679, 3043, 3139, 3141, 3150, 3155, 3160, 3172, 3176, 3253, 3835
Zero-point energy: 400 kJ/mol
Entropy at 298.15 K (vibrations below 60 cm^-1 counted as 60): 419.7 J/(mol K)
Rotational constants (GHz): 3.566, 0.540, 0.516

C[S@@](=O)/C=C/[C@H]1C[C@H]1O, C6H10O2S:

Vibrational wavenumbers, cm⁻¹: 43, 81, 103, 138, 217, 245, 271, 298, 319, 350, 396, 464, 488, 595, 692, 747, 781, 803, 849, 894, 949, 974, 1002, 1010, 1011, 1059, 1117, 1129, 1160, 1177, 1227, 1243, 1304, 1306, 1328, 1390, 1427, 1453, 1472, 1495, 1676, 3042, 3141, 3150, 3153, 3158, 3161, 3169, 3172, 3251, 3827
Zero-point energy: 400 kJ/mol
Entropy at 298.15 K (vibrations below 60 cm^-1 counted as 60): 418.0 J/(mol K)
Rotational constants (GHz): 3.101, 0.615, 0.593